Proton affinities, computed (isolated molecules, 298.15 K, from a machine-learned potential, ±0.6 kcal/mol):

**O=P(O)(O)OC=CCCl**

ion formed: atom | proton affinity (kcal/mol)
OP(O)(=[OH+])OC=CCCl: O | 205.5
O=P(O)(O)[OH+]C=CCCl: O | 178.4
O=P(O)([OH2+])OC=CCCl: O | 178.3

**OCCN=CCCc1ccccc1**

OCC[NH+]=CCCc1ccccc1: N | 231.1

**CC(C)c1ccc(OS(C)(=O)=O)cc1**

CC(C)c1ccc(OS(C)(=O)=[OH+])cc1: O | 192.6
CC(C)c1ccc([OH+]S(C)(=O)=O)cc1: O | 178.9